## Computed enthalpies of homolysis (gas phase, 298.15 K, from a machine-learned potential, ±0.5 kcal/mol)

### FC(F)(F)CC(S)Cl

{"bond": "C-F", "radicals_formed": "fluorine atom ([F]) + F[C](F)CC(S)Cl", "enthalpy_of_homolysis_kcal_per_mol": 125.7}
{"bond": "C-H", "radicals_formed": "FC(F)(F)[CH]C(S)Cl + hydrogen atom ([H])", "enthalpy_of_homolysis_kcal_per_mol": 101.5}
{"bond": "C-C", "radicals_formed": "F[C](F)F + [CH2]C(S)Cl", "enthalpy_of_homolysis_kcal_per_mol": 97.3}
{"bond": "C-H", "radicals_formed": "FC(F)(F)C[C](S)Cl + hydrogen atom ([H])", "enthalpy_of_homolysis_kcal_per_mol": 90.9}
{"bond": "S-H", "radicals_formed": "FC(F)(F)CC([S])Cl + hydrogen atom ([H])", "enthalpy_of_homolysis_kcal_per_mol": 88.3}
{"bond": "C-C", "radicals_formed": "[CH2]C(F)(F)F + S[CH]Cl", "enthalpy_of_homolysis_kcal_per_mol": 83.0}
{"bond": "C-Cl", "radicals_formed": "FC(F)(F)C[CH]S + chlorine atom ([Cl])", "enthalpy_of_homolysis_kcal_per_mol": 74.2}
{"bond": "C-S", "radicals_formed": "FC(F)(F)C[CH]Cl + sulfanyl radical ([SH])", "enthalpy_of_homolysis_kcal_per_mol": 68.6}

### FC(F)(F)OC(Cl)C[SiH3]

{"bond": "C-F", "radicals_formed": "fluorine atom ([F]) + F[C](F)OC(Cl)C[SiH3]", "enthalpy_of_homolysis_kcal_per_mol": 126.9}
{"bond": "C-O", "radicals_formed": "F[C](F)F + [O]C(Cl)C[SiH3]", "enthalpy_of_homolysis_kcal_per_mol": 100.5}
{"bond": "C-H", "radicals_formed": "FC(F)(F)OC(Cl)[CH][SiH3] + hydrogen atom ([H])", "enthalpy_of_homolysis_kcal_per_mol": 99.2}
{"bond": "C-H", "radicals_formed": "FC(F)(F)O[C](Cl)C[SiH3] + hydrogen atom ([H])", "enthalpy_of_homolysis_kcal_per_mol": 96.9}
{"bond": "C-O", "radicals_formed": "[O]C(F)(F)F + [SiH3]C[CH]Cl", "enthalpy_of_homolysis_kcal_per_mol": 94.3}
{"bond": "Si-H", "radicals_formed": "FC(F)(F)OC(Cl)C[SiH2] + hydrogen atom ([H])", "enthalpy_of_homolysis_kcal_per_mol": 92.8}
{"bond": "C-C", "radicals_formed": "FC(F)(F)O[CH]Cl + [CH2][SiH3]", "enthalpy_of_homolysis_kcal_per_mol": 89.0}
{"bond": "C-Si", "radicals_formed": "[CH2]C(Cl)OC(F)(F)F + [SiH3]", "enthalpy_of_homolysis_kcal_per_mol": 87.1}
{"bond": "C-Cl", "radicals_formed": "FC(F)(F)O[CH]C[SiH3] + chlorine atom ([Cl])", "enthalpy_of_homolysis_kcal_per_mol": 81.3}